**Effects of one substituent (computed, isolated molecules, 298.15 K, from a machine-learned potential, ±0.5 kcal/mol)**

**Bond dissociation enthalpy**

{"substituent": "vinyl", "molecule": "C=CCC(F)C#CC", "product": "[CH2]C=C + CC#C[CH]F", "bond_dissociation_enthalpy_kcal_per_mol": 66.2}
{"substituent": "4-aminophenyl", "molecule": "CC#CC(F)Cc1ccc(N)cc1", "product": "CC#C[CH]F + [CH2]c1ccc(N)cc1", "bond_dissociation_enthalpy_kcal_per_mol": 68.2}
{"substituent": "4-chlorophenyl", "molecule": "CC#CC(F)Cc1ccc(Cl)cc1", "product": "CC#C[CH]F + [CH2]c1ccc(Cl)cc1", "bond_dissociation_enthalpy_kcal_per_mol": 68.7}
{"substituent": "trifluoromethoxy", "molecule": "CC#CC(F)COC(F)(F)F", "product": "CC#C[CH]F + [CH2]OC(F)(F)F", "bond_dissociation_enthalpy_kcal_per_mol": 80.0}
{"substituent": "H", "molecule": "CC#CC(C)F", "product": "CC#C[CH]F + [CH3]", "bond_dissociation_enthalpy_kcal_per_mol": 81.5}

**Hydrolysis of the C(=O)-O bond with O**

{"substituent": "dimethylamino", "molecule": "C=CCOC(=O)CN(C)C", "product": "C=CCO + CN(C)CC(=O)O", "reaction_enthalpy_kcal_per_mol": 2.7}
{"substituent": "aminomethyl", "molecule": "C=CCOC(=O)CCN", "product": "C=CCO + NCCC(=O)O", "reaction_enthalpy_kcal_per_mol": 3.7}
{"substituent": "methoxy", "molecule": "C=CCOC(=O)COC", "product": "C=CCO + COCC(=O)O", "reaction_enthalpy_kcal_per_mol": 3.9}
{"substituent": "hydroperoxy", "molecule": "C=CCOC(=O)COO", "product": "C=CCO + O=C(O)COO", "reaction_enthalpy_kcal_per_mol": 4.1}
{"substituent": "methylthio", "molecule": "C=CCOC(=O)CSC", "product": "C=CCO + CSCC(=O)O", "reaction_enthalpy_kcal_per_mol": 4.8}

**Proton affinity**

{"substituent": "trifluoromethyl", "molecule": "N#CCOC(=O)CC(F)(F)F", "product": "N#CC[OH+]C(=O)CC(F)(F)F", "proton_affinity_kcal_per_mol": 159.9}
{"substituent": "fluoro", "molecule": "N#CCOC(=O)CF", "product": "N#CC[OH+]C(=O)CF", "proton_affinity_kcal_per_mol": 161.9}
{"substituent": "mercapto", "molecule": "N#CCOC(=O)CS", "product": "N#CC[OH+]C(=O)CS", "proton_affinity_kcal_per_mol": 168.8}
{"substituent": "hydroxy", "molecule": "N#CCOC(=O)CO", "product": "N#CC[OH+]C(=O)CO", "proton_affinity_kcal_per_mol": 168.8}
{"substituent": "methoxy", "molecule": "COCC(=O)OCC#N", "product": "COCC(=O)[OH+]CC#N", "proton_affinity_kcal_per_mol": 174.2}